Geometry and vibrations, calculated (isolated molecules, Å, at the energy minimum):

CC(=O)C[P@H]c1ccc([N+](=O)[O-])cc1, C9H10NO3P

Vibrational wavenumbers, cm⁻¹: 34, 39, 53, 64, 92, 121, 153, 181, 208, 294, 304, 333, 367, 412, 488, 502, 518, 528, 575, 636, 676, 698, 730, 744, 764, 819, 857, 866, 869, 886, 937, 989, 1000, 1006, 1031, 1035, 1117, 1122, 1134, 1154, 1196, 1204, 1276, 1310, 1339, 1385, 1393, 1420, 1451, 1471, 1482, 1519, 1582, 1632, 1645, 1764, 2430, 3037, 3060, 3106, 3122, 3163, 3180, 3195, 3233, 3234
Zero-point energy: 111.7 kcal/mol
Entropy at 298.15 K (vibrations below 60 cm^-1 counted as 60): 495.7 J/(mol K)
Rotational constants (GHz): 1.226, 0.335, 0.305

24
C9H10NO3P
C 1.093 1.388 -1.651
C 1.346 1.556 -0.299
C 0.452 -2.281 0.873
O 3.240 2.048 -2.168
P -2.272 0.373 1.305
H 0.523 1.368 1.666
H -2.163 -1.985 0.727
C 0.334 1.265 0.606
N 2.164 1.681 -2.614
O 0.065 -1.259 2.990
C -1.138 0.679 -1.212
H 0.090 -3.293 0.689
H -2.462 -1.727 2.455
C -0.394 -1.627 1.931
H 2.317 1.897 0.025
H 0.359 -1.729 -0.064
H -0.286 0.849 -3.192
H -2.108 0.357 -1.568
O 1.911 1.537 -3.801
H 1.490 -2.310 1.190
C -1.855 -1.417 1.604
C -0.915 0.817 0.162
C -0.134 0.954 -2.130
H -1.657 0.857 2.477

Cc1ccc([C@H]2C=C(c3ccco3)C2)cc1, C15H14O

Vibrational wavenumbers, cm⁻¹: 20, 31, 34, 52, 107, 117, 141, 218, 229, 277, 354, 374, 414, 441, 446, 480, 543, 555, 606, 648, 674, 720, 732, 750, 812, 821, 830, 853, 856, 880, 880, 898, 924, 949, 962, 974, 986, 1006, 1017, 1025, 1040, 1064, 1088, 1105, 1112, 1129, 1192, 1194, 1201, 1206, 1226, 1242, 1252, 1265, 1301, 1332, 1336, 1367, 1417, 1429, 1445, 1478, 1496, 1502, 1517, 1554, 1587, 1623, 1665, 1698, 3037, 3052, 3055, 3103, 3110, 3126, 3162, 3164, 3178, 3182, 3207, 3258, 3269, 3292
Zero-point energy: 154.2 kcal/mol
Entropy at 298.15 K (vibrations below 60 cm^-1 counted as 60): 497.2 J/(mol K)
Rotational constants (GHz): 1.752, 0.208, 0.200

30
C15H14O
H 1.929 -0.834 -4.267
C 0.567 0.817 -1.067
C -1.310 0.232 5.160
H 2.869 2.262 -4.329
H -1.796 -2.195 0.563
C -2.607 0.143 4.775
H -1.777 -0.504 -0.004
C 1.858 1.880 -4.481
H -3.468 0.360 5.382
C -0.628 -0.826 1.856
C 0.268 -1.423 0.050
C 0.646 -0.943 1.438
C 1.547 -0.363 -3.371
C 1.180 -1.150 -2.283
C -2.584 -0.292 3.414
H -0.834 0.512 6.081
H 1.853 1.315 -5.411
H -3.422 -0.473 2.765
C -1.221 -1.269 0.537
H 0.189 1.286 -0.167
C -1.270 -0.433 3.078
H 1.279 -2.227 -2.343
C 0.684 -0.574 -1.117
C 0.931 1.600 -2.153
O -0.479 -0.114 4.144
H 0.830 2.676 -2.093
C 1.431 1.023 -3.323
H 0.534 -2.464 -0.142
H 1.198 2.738 -4.599
H 1.602 -0.761 1.907

C=CO[C@H](/C=C/C(C)=O)SC, C8H12O2S

Vibrational wavenumbers, cm⁻¹: 32, 59, 68, 86, 120, 126, 142, 149, 176, 234, 240, 267, 308, 377, 433, 559, 566, 596, 670, 707, 730, 790, 841, 868, 887, 944, 968, 983, 987, 995, 1004, 1012, 1046, 1094, 1195, 1223, 1263, 1296, 1326, 1351, 1355, 1362, 1396, 1445, 1473, 1473, 1483, 1493, 1675, 1687, 1760, 3037, 3040, 3055, 3109, 3151, 3154, 3167, 3174, 3179, 3185, 3210, 3273
Zero-point energy: 115.9 kcal/mol
Entropy at 298.15 K (vibrations below 60 cm^-1 counted as 60): 486.4 J/(mol K)
Rotational constants (GHz): 1.119, 0.634, 0.473

23
C8H12O2S
O 0.544 1.378 -1.263
H 2.479 1.572 -1.746
H 0.262 -3.805 2.066
C -0.463 1.602 -0.293
H -2.467 -0.422 -1.215
S -2.021 1.953 -1.138
H -1.304 0.626 1.488
H 1.660 1.962 1.210
H -0.248 2.523 0.256
C -0.281 -1.814 1.510
C -2.305 0.367 -1.944
C 1.827 1.634 -0.887
H -1.469 0.121 -2.592
C 2.283 1.928 0.330
C -0.627 0.463 0.658
H 0.346 -3.473 0.316
C -0.036 -0.725 0.525
O -1.077 -1.693 2.419
H -3.202 0.492 -2.545
H 3.336 2.126 0.444
C 0.525 -3.070 1.314
H 0.651 -0.913 -0.290
H 1.588 -2.833 1.377

CC(C)(C)CNS(=O)(=O)c1cccc(S)c1, C11H17NO2S2

Vibrational wavenumbers, cm⁻¹: 19, 23, 32, 78, 119, 129, 139, 173, 183, 200, 226, 256, 264, 279, 296, 320, 322, 335, 373, 393, 408, 436, 443, 461, 506, 514, 588, 605, 643, 685, 698, 766, 801, 805, 884, 906, 927, 936, 939, 951, 956, 962, 966, 998, 1013, 1052, 1080, 1106, 1111, 1117, 1152, 1189, 1208, 1225, 1255, 1298, 1300, 1324, 1336, 1383, 1399, 1404, 1406, 1433, 1447, 1458, 1486, 1492, 1495, 1501, 1503, 1513, 1519, 1528, 1618, 1628, 2718, 2996, 3022, 3027, 3033, 3096, 3098, 3102, 3105, 3106, 3112, 3123, 3183, 3199, 3200, 3213, 3562
Zero-point energy: 168.4 kcal/mol
Entropy at 298.15 K (vibrations below 60 cm^-1 counted as 60): 554.8 J/(mol K)
Rotational constants (GHz): 0.585, 0.260, 0.221

33
C11H17NO2S2
C -3.526 -1.868 -0.430
H 2.531 1.818 -2.720
H -0.823 -1.364 2.289
C -3.075 -0.588 -0.133
N -0.288 1.419 0.049
C -2.093 -0.437 0.841
S -1.446 1.175 1.173
O -2.471 2.124 0.888
H -4.294 -2.010 -1.177
C 1.657 1.484 -2.161
H 0.593 -0.440 -0.459
C -2.028 -2.807 1.218
H -3.486 0.282 -0.624
H 1.238 0.619 -2.681
H 3.386 2.815 -0.527
H 1.142 0.316 1.046
C 2.540 2.374 0.003
H 1.751 3.120 0.076
C 0.861 0.514 0.011
H -3.369 -3.964 0.002
H -0.709 1.613 -0.849
H 0.928 2.295 -2.188
C 2.051 1.128 -0.729
C -1.566 -1.527 1.522
S -1.430 -4.249 2.034
H -0.611 -3.614 2.877
H 4.044 0.469 -1.249
C 3.156 0.075 -0.755
H 2.837 -0.818 -1.295
C -3.006 -2.972 0.236
H 2.865 2.126 1.014
H 3.436 -0.220 0.257
O -0.794 1.114 2.440